**Tautomers (calculated, isolated molecules, 298.15 K, ±0.3 to 0.7 kcal/mol)**

{"tautomer_a": "Cc1nnc(P(C)C)[nH]1", "tautomer_b": "C=C1NN=C(P(C)C)N1", "delta_h_a_to_b_kcal_per_mol": 23.4, "delta_g_a_to_b_kcal_per_mol": 23.6, "b_at_equilibrium": "<1"}
{"tautomer_a": "Cc1nnc(P(C)C)[nH]1", "tautomer_b": "C=C1N=C(P(C)C)NN1", "delta_h_a_to_b_kcal_per_mol": 30.1, "delta_g_a_to_b_kcal_per_mol": 30.4, "b_at_equilibrium": "<1"}
{"tautomer_a": "Cc1nnc(P(C)C)[nH]1", "tautomer_b": "Cc1nc(P(C)C)n[nH]1", "delta_h_a_to_b_kcal_per_mol": -3.7, "delta_g_a_to_b_kcal_per_mol": -4.1, "b_at_equilibrium": ">99"}
{"tautomer_a": "Cc1nnc(P(C)C)[nH]1", "tautomer_b": "Cc1n[nH]c(P(C)C)n1", "delta_h_a_to_b_kcal_per_mol": -5.6, "delta_g_a_to_b_kcal_per_mol": -5.7, "b_at_equilibrium": ">99"}
{"tautomer_a": "Cc1nnc[nH]1", "tautomer_b": "C=C1NC=NN1", "delta_h_a_to_b_kcal_per_mol": 23.1, "delta_g_a_to_b_kcal_per_mol": 23.2, "b_at_equilibrium": "<1"}
{"tautomer_a": "Cc1nnc[nH]1", "tautomer_b": "C=C1N=CNN1", "delta_h_a_to_b_kcal_per_mol": 30.2, "delta_g_a_to_b_kcal_per_mol": 30.6, "b_at_equilibrium": "<1"}
{"tautomer_a": "Cc1nnc[nH]1", "tautomer_b": "Cc1ncn[nH]1", "delta_h_a_to_b_kcal_per_mol": -5.6, "delta_g_a_to_b_kcal_per_mol": -5.9, "b_at_equilibrium": ">99"}
{"tautomer_a": "Cc1nnccc1[Si](C)(C)CC=NO", "tautomer_b": "Cc1nnccc1[Si](C)(C)CCN=O", "delta_h_a_to_b_kcal_per_mol": 18.5, "delta_g_a_to_b_kcal_per_mol": 17.4, "b_at_equilibrium": "<1"}
{"tautomer_a": "Cc1nncnc1C(=O)c1cnnnc1NN", "tautomer_b": "Cc1nncnc1C(O)=C1C=NN=NC1=NN", "delta_h_a_to_b_kcal_per_mol": 11.6, "delta_g_a_to_b_kcal_per_mol": 12.7, "b_at_equilibrium": "<1"}
{"tautomer_a": "Cc1nncnc1C(=O)c1cnnnc1NN", "tautomer_b": "CC1=NNC=NC1C(=O)c1cnnnc1N=N", "delta_h_a_to_b_kcal_per_mol": 20.9, "delta_g_a_to_b_kcal_per_mol": 21.6, "b_at_equilibrium": "<1"}
{"tautomer_a": "Cc1nncnc1C(=O)c1cnnnc1NN", "tautomer_b": "CC1=NN=CNC1=C(O)c1cnnnc1N=N", "delta_h_a_to_b_kcal_per_mol": 26.3, "delta_g_a_to_b_kcal_per_mol": 27.5, "b_at_equilibrium": "<1"}
{"tautomer_a": "Cc1nncnc1C(=O)c1cnnnc1NN", "tautomer_b": "Cc1nncnc1C(=O)C1=CNNN=C1N=N", "delta_h_a_to_b_kcal_per_mol": 32.4, "delta_g_a_to_b_kcal_per_mol": 32.6, "b_at_equilibrium": "<1"}